Bond lengths and angles, computed (isolated molecules, atoms numbered as in the SMILES, hydrogens last):

CC(=O)N[C@@H](C)CN(C)c1cc(/N=C/c2ncno2)cs1:

bond	length (Å)
C1-C2	1.506
C2=O3	1.220
C2-N4	1.363
N4-C5	1.448
C5-C6	1.520
C5-C7	1.536
C7-N8	1.448
N8-C9	1.452
N8-C10	1.374
C10:C11	1.369
C11:C12	1.437
C12-N13	1.394
N13=C14	1.277
C14-C15	1.458
C15:N16	1.299
N16:C17	1.368
C17:N18	1.304
N18:O19	1.395
C12:C20	1.366
C20:S21	1.715
S21:C10	1.749
O19:C15	1.342

angle	value (degrees)
C1-C2-O3	122.6
C1-C2-N4	114.9
O3-C2-N4	122.5
C2-N4-C5	122.5
N4-C5-C6	110.5
N4-C5-C7	111.3
C6-C5-C7	110.3
C5-C7-N8	115.2
C7-N8-C9	116.4
C7-N8-C10	119.8
C9-N8-C10	116.2
N8-C10-C11	128.2
N8-C10-S21	120.6
C11-C10-S21	111.1

CC(=O)N[C@@H](C)CN(C)c1cc(/N=C\c2ncno2)cs1:

bond	length (Å)
C1-C2	1.509
C2=O3	1.222
C2-N4	1.361
N4-C5	1.448
C5-C6	1.521
C5-C7	1.538
C7-N8	1.450
N8-C9	1.453
N8-C10	1.379
C10:C11	1.372
C11:C12	1.425
C12-N13	1.398
N13=C14	1.275
C14-C15	1.473
C15:N16	1.303
N16:C17	1.371
C17:N18	1.302
N18:O19	1.392
C12:C20	1.370
C20:S21	1.713
S21:C10	1.741
O19:C15	1.342

angle	value (degrees)
C1-C2-O3	122.2
C1-C2-N4	114.7
O3-C2-N4	123.1
C2-N4-C5	121.8
N4-C5-C6	111.0
N4-C5-C7	111.6
C6-C5-C7	109.8
C5-C7-N8	115.2
C7-N8-C9	115.8
C7-N8-C10	117.0
C9-N8-C10	117.8
N8-C10-C11	128.5
N8-C10-S21	120.6
C11-C10-S21	110.8

CC(=O)N[C@@H](C)N(C(C)=O)c1cnon1:

bond	length (Å)
C1-C2	1.505
C2=O3	1.219
C2-N4	1.366
N4-C5	1.439
C5-C6	1.519
C5-N7	1.478
N7-C8	1.397
C8-C9	1.505
C8=O10	1.213
N7-C11	1.389
C11:C12	1.431
C12:N13	1.299
N13:O14	1.363
O14:N15	1.371
N15:C11	1.309

angle	value (degrees)
C1-C2-O3	122.4
C1-C2-N4	115.5
O3-C2-N4	122.0
C2-N4-C5	120.1
N4-C5-C6	111.5
N4-C5-N7	112.0
C6-C5-N7	112.0
C5-N7-C8	122.6
C5-N7-C11	117.9
C8-N7-C11	119.3
N7-C8-C9	117.5
N7-C8-O10	120.8
C9-C8-O10	121.8
N7-C11-C12	130.7

CC(=O)N[C@@H](C)Oc1csnn1:

bond	length (Å)
C1-C2	1.507
C2=O3	1.215
C2-N4	1.372
N4-C5	1.424
C5-C6	1.513
C5-O7	1.452
O7-C8	1.337
C8:C9	1.377
C9:S10	1.679
S10:N11	1.663
N11:N12	1.298
N12:C8	1.362

angle	value (degrees)
C1-C2-O3	122.5
C1-C2-N4	114.9
O3-C2-N4	122.6
C2-N4-C5	121.4
N4-C5-C6	112.5
N4-C5-O7	112.4
C6-C5-O7	111.1
C5-O7-C8	119.0
O7-C8-C9	122.8
O7-C8-N12	123.1
C9-C8-N12	114.1
C8-C9-S10	107.1
C9-S10-N11	94.0
S10-N11-N12	111.3

CC(=O)N[C@@H](C)c1cc(C(F)F)cnc1C:

bond	length (Å)
C1-C2	1.508
C2=O3	1.219
C2-N4	1.361
N4-C5	1.458
C5-C6	1.522
C5-C7	1.512
C7:C8	1.386
C8:C9	1.392
C9-C10	1.498
C10-F11	1.356
C10-F12	1.361
C9:C13	1.385
C13:N14	1.336
N14:C15	1.335
C15-C16	1.500
C15:C7	1.409

angle	value (degrees)
C1-C2-O3	122.3
C1-C2-N4	115.7
O3-C2-N4	122.0
C2-N4-C5	121.4
N4-C5-C6	110.8
N4-C5-C7	108.8
C6-C5-C7	114.9
C5-C7-C8	122.0
C5-C7-C15	120.0
C8-C7-C15	118.0
C7-C8-C9	119.6
C8-C9-C10	120.5
C8-C9-C13	118.2
C10-C9-C13	121.2